**Conformers (computed, gas phase, atoms numbered as in the SMILES, hydrogens last, from a machine-learned potential, ±0.1 kcal/mol)**

C=C[C@@H](C#CC)OC/C=C/[Si](C)(C)C

conformer  shape                                                                                           energy above the lowest (kcal/mol)
1          C1-C2-C3-C4 117°; C2-C3-O7-C8 178°; C3-O7-C8-C9 -66°; O7-C8-C9-C10 118°; C9-C10-Si11-C12 -127°  0.00
2          C1-C2-C3-C4 -128°; C2-C3-O7-C8 164°; C3-O7-C8-C9 -81°; O7-C8-C9-C10 -6°; C9-C10-Si11-C12 123°   0.03
3          C1-C2-C3-C4 122°; C2-C3-O7-C8 70°; C3-O7-C8-C9 67°; O7-C8-C9-C10 -125°; C9-C10-Si11-C12 123°    0.43
4          C1-C2-C3-C4 123°; C2-C3-O7-C8 78°; C3-O7-C8-C9 79°; O7-C8-C9-C10 8°; C9-C10-Si11-C12 3°         0.49
5          C1-C2-C3-C4 3°; C2-C3-O7-C8 149°; C3-O7-C8-C9 66°; O7-C8-C9-C10 -126°; C9-C10-Si11-C12 125°     0.51

C=C[C@@H](C#CC)OC/C=C\[Si](C)(C)C

conformer  shape                                                                                          energy above the lowest (kcal/mol)
1          C1-C2-C3-C4 5°; C2-C3-O7-C8 165°; C3-O7-C8-C9 -73°; O7-C8-C9-C10 136°; C9-C10-Si11-C12 169°    0.00
2          C1-C2-C3-C4 1°; C2-C3-O7-C8 -65°; C3-O7-C8-C9 -175°; O7-C8-C9-C10 130°; C9-C10-Si11-C12 178°   0.17
3          C1-C2-C3-C4 7°; C2-C3-O7-C8 170°; C3-O7-C8-C9 179°; O7-C8-C9-C10 -125°; C9-C10-Si11-C12 -179°  0.20
4          C1-C2-C3-C4 1°; C2-C3-O7-C8 166°; C3-O7-C8-C9 171°; O7-C8-C9-C10 -14°; C9-C10-Si11-C12 72°     0.28
5          C1-C2-C3-C4 1°; C2-C3-O7-C8 -70°; C3-O7-C8-C9 173°; O7-C8-C9-C10 -130°; C9-C10-Si11-C12 -180°  0.67

OBCB(O)O

conformer  shape                                                                                                                      energy above the lowest (kcal/mol)
1          H7-O1-B2-C3 -4°; O1-B2-C3-B4 33°; B2-C3-B4-O5 -49°; C3-B4-O5-H11 179°; C3-B4-O6-H12 2°; hydrogen bond O1-H···O5 2.02 Å     0.00
2          H7-O1-B2-C3 179°; O1-B2-C3-B4 -57°; B2-C3-B4-O5 43°; C3-B4-O5-H11 -5°; C3-B4-O6-H12 -179°; hydrogen bond O5-H···O1 2.13 Å  0.10
3          H7-O1-B2-C3 3°; O1-B2-C3-B4 -36°; B2-C3-B4-O5 52°; C3-B4-O5-H11 -179°; C3-B4-O6-H12 178°; hydrogen bond O1-H···O5 2.05 Å   3.26
4          H7-O1-B2-C3 1°; O1-B2-C3-B4 121°; B2-C3-B4-O5 49°; C3-B4-O5-H11 -3°; C3-B4-O6-H12 -1°                                      4.47